Distorted molecules, computed positions (nm) and forces (kJ/mol/nm, ±9). Atoms in the order of the SMILES, hydrogens last

CO[P@@](=O)(O)OC[N+](=O)[O-]:

Energy above the relaxed shape: 28.3 kJ/mol

{"atoms": ["C", "O", "P", "O", "O", "O", "C", "N", "O", "O", "H", "H", "H", "H", "H", "H"],
 "positions": [[0.1685, -0.1342, 0.1778], [0.1168, -0.0047, 0.17], [-0.0119, 0.0248, 0.0885], [-0.1161, -0.0828, 0.0877], [-0.0435, 0.1651, 0.137], [0.0454, 0.0403, -0.0611], [-0.0311, 0.002, -0.1683], [-0.1392, 0.1013, -0.2031], [-0.194, 0.0882, -0.3147], [-0.1716, 0.1896, -0.124], [0.241, -0.1385, 0.2526], [0.09, -0.2058, 0.1993], [0.2121, -0.1606, 0.0799], [-0.1049, 0.2094, 0.0714], [0.0298, -0.0101, -0.2566], [-0.0855, -0.0926, -0.1475]],
 "forces": [[-638.0, -1209.0, -1800.0], [-197.0, 1194.0, 413.0], [-1136.0, -3717.0, -523.0], [1383.0, 1780.0, 158.0], [-1333.0, 2099.0, -561.0], [128.0, 613.0, -304.0], [-562.0, -1240.0, 187.0], [-1389.0, 819.0, -1683.0], [1181.0, -253.0, 1693.0], [509.0, -543.0, 170.0], [1090.0, 168.0, 1060.0], [-152.0, -59.0, 78.0], [15.0, 3.0, 444.0], [830.0, -535.0, 919.0], [107.0, 257.0, -151.0], [166.0, 623.0, -102.0]]}

Bond to hydrogen, length, relaxed length, force on H away from its neighbour:
C1–H11 0.1043 0.1084 1512
C1–H12 0.1084 0.1086 165
C1–H13 0.1104 0.1086 -389
O5–H14 0.1002 0.0966 -1347
C7–H15 0.1079 0.1083 155
C7–H16 0.1111 0.1087 -631

C/N=C(/COC)[Si](C)(C)C:

Energy above the relaxed shape: 39.0 kJ/mol

{"atoms": ["C", "N", "C", "C", "O", "C", "Si", "C", "C", "C", "H", "H", "H", "H", "H", "H", "H", "H", "H", "H", "H", "H", "H", "H", "H", "H", "H"],
 "positions": [[0.1755, 0.0431, -0.2047], [0.0877, 0.1344, -0.1343], [0.03, 0.0942, -0.0268], [-0.0629, 0.1972, 0.0405], [-0.1918, 0.1455, 0.0541], [-0.2582, 0.1448, -0.0717], [0.0364, -0.081, 0.0618], [0.2117, -0.1442, 0.0663], [-0.0754, -0.1942, -0.0299], [-0.0185, -0.0613, 0.2328], [0.157, -0.0618, -0.1856], [0.1591, 0.0611, -0.3169], [0.2766, 0.0676, -0.1851], [-0.0285, 0.2161, 0.1475], [-0.0574, 0.2904, -0.0143], [-0.2041, 0.0843, -0.1517], [-0.2666, 0.2459, -0.1125], [-0.3569, 0.1051, -0.0603], [0.244, -0.1899, -0.0285], [0.2209, -0.2214, 0.1483], [0.2866, -0.0666, 0.0924], [-0.1773, -0.1579, -0.0303], [-0.0445, -0.2077, -0.1309], [-0.0694, -0.2907, 0.017], [0.0431, 0.0119, 0.292], [-0.1199, -0.0151, 0.24], [-0.0174, -0.1514, 0.2875]],
 "forces": [[-1273.0, 335.0, -2144.0], [-119.0, -131.0, 568.0], [-214.0, 118.0, 317.0], [1523.0, -486.0, 1487.0], [-879.0, -124.0, -727.0], [923.0, -250.0, -1087.0], [631.0, 1074.0, -1056.0], [804.0, -627.0, 641.0], [-40.0, 30.0, 275.0], [-738.0, 2566.0, 1262.0], [6.0, -258.0, 132.0], [265.0, -301.0, 1473.0], [1010.0, 201.0, 281.0], [-238.0, -175.0, -1245.0], [-202.0, 295.0, -255.0], [-449.0, 521.0, 1076.0], [50.0, 74.0, 146.0], [-435.0, -290.0, 314.0], [-82.0, 62.0, 359.0], [-135.0, 596.0, -860.0], [-508.0, -253.0, -199.0], [-231.0, -10.0, 109.0], [254.0, -30.0, -864.0], [-242.0, -533.0, 252.0], [-166.0, -670.0, -617.0], [536.0, -587.0, -212.0], [-53.0, -1148.0, 573.0]]}

Bond to hydrogen, length, relaxed length, force on H away from its neighbour:
C1–H11 0.1082 0.1092 272
C1–H12 0.1148 0.1088 -1525
C1–H13 0.1059 0.1091 1063
C4–H14 0.1140 0.1089 -1270
C4–H15 0.1083 0.1093 373
C6–H16 0.1140 0.1092 -1245
C6–H17 0.1093 0.1094 10
C6–H18 0.1070 0.1086 542
C8–H19 0.1101 0.1089 -359
C8–H20 0.1130 0.1092 -1042
C8–H21 0.1110 0.1091 -567
C9–H22 0.1082 0.1090 214
C9–H23 0.1065 0.1090 897
C9–H24 0.1075 0.1092 575
C10–H25 0.1125 0.1092 -851
C10–H26 0.1117 0.1090 -743
C10–H27 0.1054 0.1092 1278

FC(F)(F)O[C@@H]1CC[C@@H](C(F)(F)F)C1:

Energy above the relaxed shape: 158.5 kJ/mol

{"atoms": ["F", "C", "F", "F", "O", "C", "C", "C", "C", "C", "F", "F", "F", "C", "H", "H", "H", "H", "H", "H", "H", "H"],
 "positions": [[0.0981, -0.3538, 0.1455], [0.1085, -0.277, 0.0441], [0.2408, -0.2868, -0.0068], [0.0355, -0.3287, -0.0548], [0.0866, -0.1522, 0.0725], [0.0868, -0.0593, -0.0365], [0.1384, 0.0842, 0.0241], [0.008, 0.1258, 0.1045], [-0.1156, 0.0646, 0.0195], [-0.1889, 0.1817, -0.0547], [-0.1022, 0.264, -0.1315], [-0.2868, 0.1417, -0.1254], [-0.2443, 0.2639, 0.0433], [-0.053, -0.0188, -0.0895], [0.1634, -0.0891, -0.1098], [0.2196, 0.064, 0.0905], [0.1481, 0.1422, -0.051], [-0.0009, 0.0808, 0.2035], [0.0009, 0.2353, 0.1145], [-0.188, 0.0204, 0.0838], [-0.1079, -0.1148, -0.0961], [-0.0469, 0.0169, -0.1901]],
 "forces": [[-74.0, -563.0, 1442.0], [2659.0, -456.0, -2766.0], [-1142.0, -268.0, 755.0], [-548.0, 216.0, -117.0], [-1327.0, 1205.0, 614.0], [1636.0, 3005.0, -283.0], [-3940.0, -6124.0, 5282.0], [-358.0, -251.0, -981.0], [1572.0, 3759.0, -1484.0], [2006.0, 1569.0, 3128.0], [-1567.0, -1597.0, 1205.0], [-1239.0, -514.0, -1799.0], [709.0, -356.0, -1128.0], [299.0, -3948.0, 1343.0], [-714.0, -264.0, 52.0], [747.0, 356.0, 18.0], [1281.0, 4003.0, -4808.0], [465.0, 75.0, -103.0], [-103.0, -487.0, -14.0], [-433.0, -585.0, 189.0], [-1.0, 433.0, -276.0], [72.0, 793.0, -271.0]]}

Bond to hydrogen, length, relaxed length, force on H away from its neighbour:
C6–H15 0.1101 0.1087 -460
C7–H16 0.1068 0.1087 512
C7–H17 0.0954 0.1090 6350
C8–H18 0.1091 0.1086 -162
C8–H19 0.1102 0.1088 -479
C9–H20 0.1064 0.1089 652
C14–H21 0.1108 0.1086 -358
C14–H22 0.1069 0.1090 524

O=C(O)CC(=O)C(=O)CC(F)F:

Energy above the relaxed shape: 152.7 kJ/mol

{"atoms": ["O", "C", "O", "C", "C", "O", "C", "O", "C", "C", "F", "F", "H", "H", "H", "H", "H", "H"],
 "positions": [[-0.0744, -0.0657, 0.2057], [-0.152, -0.1303, 0.1401], [-0.2209, -0.2374, 0.1571], [-0.1944, -0.0948, 0.0001], [-0.1186, 0.0279, -0.0436], [-0.1704, 0.1336, -0.0701], [0.0331, 0.0104, -0.0562], [0.0781, -0.1002, -0.0751], [0.116, 0.1351, -0.0451], [0.259, 0.1119, -0.0857], [0.2661, 0.0957, -0.2202], [0.3328, 0.2216, -0.0545], [-0.1797, -0.2571, 0.274], [-0.3013, -0.0751, -0.0024], [-0.1719, -0.1789, -0.0653], [0.0724, 0.2145, -0.1057], [0.112, 0.1681, 0.0589], [0.3047, 0.0251, -0.0389]],
 "forces": [[-252.0, -930.0, 908.0], [-95.0, 1976.0, -3279.0], [1832.0, -2608.0, 7846.0], [502.0, 1272.0, -985.0], [-189.0, -96.0, -204.0], [55.0, 117.0, 10.0], [0.0, 7.0, 11.0], [14.0, 7.0, 9.0], [13.0, 5.0, -18.0], [-23.0, 7.0, 34.0], [6.0, 1.0, -16.0], [9.0, -4.0, -7.0], [-1959.0, 132.0, -4327.0], [53.0, 53.0, -5.0], [33.0, 62.0, 21.0], [-5.0, -6.0, 11.0], [7.0, -2.0, -4.0], [-1.0, 6.0, -4.0]]}

Bond to hydrogen, length, relaxed length, force on H away from its neighbour:
O3–H13 0.1255 0.0965 -4694
C4–H14 0.1087 0.1087 -42
C4–H15 0.1089 0.1089 -54
C9–H16 0.1090 0.1090 -8
C9–H17 0.1092 0.1092 -5
C10–H18 0.1087 0.1087 -7